Computed conformers (isolated molecules, atoms numbered as in the SMILES, hydrogens last, ±0.1 kcal/mol):

CC(C)(C)c1ccsc1[C@H](CO)CCO

conformer: shape, energy above the lowest (kcal/mol)
1: C1-C2-C5-C6 117°; S8-C9-C10-C11 72°; C9-C10-C11-O12 -72°; C10-C11-O12-H30 70°; C9-C10-C13-C14 -175°, 0.00
2: C1-C2-C5-C6 116°; S8-C9-C10-C11 72°; C9-C10-C11-O12 173°; C10-C11-O12-H30 -71°; C9-C10-C13-C14 -71°, 0.14
3: C1-C2-C5-C6 2°; S8-C9-C10-C11 66°; C9-C10-C11-O12 -63°; C10-C11-O12-H30 67°; C9-C10-C13-C14 74°; hydrogen bond O15-H···O12 1.86 Å, 0.54
4: C1-C2-C5-C6 4°; S8-C9-C10-C11 54°; C9-C10-C11-O12 59°; C10-C11-O12-H30 -57°; C9-C10-C13-C14 -170°, 0.86
5: C1-C2-C5-C6 -4°; S8-C9-C10-C11 75°; C9-C10-C11-O12 -66°; C10-C11-O12-H30 69°; C9-C10-C13-C14 -144°, 2.46

COCOC(=O)OCC(N)=O

1: C1-O2-C3-O4 68°; O2-C3-O4-C5 66°; C3-O4-C5-O6 -165°; O4-C5-O7-C8 -170°; C5-O7-C8-C9 116°; hydrogen bond N10-H···O2 2.12 Å, 0.00
2: C1-O2-C3-O4 -68°; O2-C3-O4-C5 -80°; C3-O4-C5-O6 -10°; O4-C5-O7-C8 176°; C5-O7-C8-C9 87°; hydrogen bond N10-H···O6 2.07 Å, 0.04
3: C1-O2-C3-O4 -71°; O2-C3-O4-C5 -178°; C3-O4-C5-O6 1°; O4-C5-O7-C8 -179°; C5-O7-C8-C9 180°, 0.39
4: C1-O2-C3-O4 -69°; O2-C3-O4-C5 -177°; C3-O4-C5-O6 1°; O4-C5-O7-C8 177°; C5-O7-C8-C9 -91°, 1.08
5: C1-O2-C3-O4 70°; O2-C3-O4-C5 -180°; C3-O4-C5-O6 -2°; O4-C5-O7-C8 -176°; C5-O7-C8-C9 68°, 2.23

O=C[C@H](/C=C/C(=O)O)Cc1ccccc1

1: O1-C2-C3-C4 9°; C2-C3-C4-C5 132°; C4-C5-C6-O7 -5°; C5-C6-O8-H20 180°; C2-C3-C9-C10 -169°, 0.00
2: O1-C2-C3-C4 146°; C2-C3-C4-C5 -33°; C4-C5-C6-O7 0°; C5-C6-O8-H20 -179°; C2-C3-C9-C10 75°, 0.43
3: O1-C2-C3-C4 -148°; C2-C3-C4-C5 123°; C4-C5-C6-O7 -2°; C5-C6-O8-H20 180°; C2-C3-C9-C10 60°, 0.51
4: O1-C2-C3-C4 36°; C2-C3-C4-C5 131°; C4-C5-C6-O7 179°; C5-C6-O8-H20 180°; C2-C3-C9-C10 -58°, 0.69
5: O1-C2-C3-C4 27°; C2-C3-C4-C5 130°; C4-C5-C6-O7 -2°; C5-C6-O8-H20 180°; C2-C3-C9-C10 -57°, 0.74

O=C[C@H](/C=C\C(=O)O)Cc1ccccc1

1: O1-C2-C3-C4 10°; C2-C3-C4-C5 156°; C4-C5-C6-O7 5°; C5-C6-O8-H20 -180°; C2-C3-C9-C10 -64°, 0.00
2: O1-C2-C3-C4 -1°; C2-C3-C4-C5 151°; C4-C5-C6-O7 7°; C5-C6-O8-H20 -180°; C2-C3-C9-C10 70°, 0.68
3: O1-C2-C3-C4 6°; C2-C3-C4-C5 140°; C4-C5-C6-O7 -10°; C5-C6-O8-H20 180°; C2-C3-C9-C10 -171°, 0.90
4: O1-C2-C3-C4 5°; C2-C3-C4-C5 133°; C4-C5-C6-O7 -7°; C5-C6-O8-H20 180°; C2-C3-C9-C10 -175°, 0.92